Conformers of NC/C(=N/[C@@H]1CCCC[C@H]1O)[C@@H]1C[C@@H](S(N)(=O)=O)N1 (computed, isolated molecules, atoms numbered as in the SMILES, hydrogens last, ±0.004 eV)

| conformer | shape | relative energy (eV) |
| --- | --- | --- |
| 1 | H20-N1-C2-C3 -159°; N1-C2-C3-N4 119°; C3-N4-C5-C6 -99°; C9-C10-O11-H34 179°; C2-C3-C12-C13 94°; N4 on C5 equatorial; O11 on C10 equatorial | 0.000 |
| 2 | H20-N1-C2-C3 64°; N1-C2-C3-N4 -100°; C3-N4-C5-C6 -146°; C9-C10-O11-H34 -54°; C2-C3-C12-C13 69°; N4 on C5 equatorial; O11 on C10 equatorial; hydrogen bond N19-H···N1 2.22 Å | 0.137 |
| 3 | H20-N1-C2-C3 -31°; N1-C2-C3-N4 17°; C3-N4-C5-C6 -150°; C9-C10-O11-H34 -52°; C2-C3-C12-C13 78°; N4 on C5 axial; O11 on C10 axial | 0.154 |
| 4 | H20-N1-C2-C3 177°; N1-C2-C3-N4 119°; C3-N4-C5-C6 -130°; C9-C10-O11-H34 46°; C2-C3-C12-C13 -14°; N4 on C5 equatorial; O11 on C10 equatorial | 0.219 |
| 5 | H20-N1-C2-C3 82°; N1-C2-C3-N4 112°; C3-N4-C5-C6 -126°; C9-C10-O11-H34 -177°; C2-C3-C12-C13 98° | 0.253 |